## Conformers (computed, isolated molecules, atoms numbered as in the SMILES, hydrogens last, ±0.4 kJ/mol)

### C#CNS(=O)(=O)c1c(Br)sc(S(N)(=O)=O)c1F

conformer: shape | energy above the lowest (kJ/mol)
- 1: C2-N3-S4-O5 -173°; N3-S4-C7-C8 119°; S10-C11-S12-N13 116°; C11-S12-N13-H20 120° | 0.0
- 2: C2-N3-S4-O5 -170°; N3-S4-C7-C8 -70°; S10-C11-S12-N13 -127°; C11-S12-N13-H20 65° | 0.3
- 3: C2-N3-S4-O5 -58°; N3-S4-C7-C8 64°; S10-C11-S12-N13 118°; C11-S12-N13-H20 117° | 2.3
- 4: C2-N3-S4-O5 -52°; N3-S4-C7-C8 -121°; S10-C11-S12-N13 -3°; C11-S12-N13-H20 117° | 6.2

### C#CNc1[nH]nc(CCO)c1C=O

- 1: C2-N3-C4-N5 -2°; N6-C7-C8-C9 -12°; C7-C8-C9-O10 65°; C8-C9-O10-H21 -64°; C7-C11-C12-O13 180°; hydrogen bond N3-H···O13 2.07 Å; hydrogen bond O10-H···N6 2.12 Å | 0.0
- 2: C2-N3-C4-N5 -2°; N6-C7-C8-C9 -102°; C7-C8-C9-O10 -68°; C8-C9-O10-H21 174°; C7-C11-C12-O13 180°; hydrogen bond N3-H···O13 2.05 Å | 5.8
- 3: C2-N3-C4-N5 0°; N6-C7-C8-C9 101°; C7-C8-C9-O10 177°; C8-C9-O10-H21 68°; C7-C11-C12-O13 -180°; hydrogen bond N3-H···O13 2.08 Å | 10.4

### C#CNc1c(NOC(F)(F)F)oc(N)c1C#N

- 1: C2-N3-C4-C5 -178°; C4-C5-N6-O7 100°; C5-N6-O7-C8 -122°; N6-O7-C8-F9 59°; O12-C13-N14-H21 27° | 0.0
- 2: C2-N3-C4-C5 175°; C4-C5-N6-O7 102°; C5-N6-O7-C8 -122°; N6-O7-C8-F9 -62°; O12-C13-N14-H21 -23° | 1.0
- 3: C2-N3-C4-C5 8°; C4-C5-N6-O7 85°; C5-N6-O7-C8 125°; N6-O7-C8-F9 60°; O12-C13-N14-H21 162° | 1.9
- 4: C2-N3-C4-C5 -8°; C4-C5-N6-O7 -88°; C5-N6-O7-C8 -125°; N6-O7-C8-F9 61°; O12-C13-N14-H21 25° | 2.2
- 5: C2-N3-C4-C5 14°; C4-C5-N6-O7 106°; C5-N6-O7-C8 -113°; N6-O7-C8-F9 -61°; O12-C13-N14-H21 -163° | 7.2